Electron affinities of radicals, computed (isolated molecules, 298.15 K, from a machine-learned potential, ±1.8 kJ/mol)

radical	anion	electron affinity (kJ/mol)
[O]OCC=CCF	[O-]OCC=CCF	152.0
[O]OCC=CCl	[O-]OCC=CCl	158.9
[O]OCC=CF	[O-]OCC=CF	148.8